Enthalpies of isomers (calculated, gas phase, 298.15 K):

C6H12F2O (±0.4 kcal/mol)

{"isomer": "COCCCCC(F)F", "relative_enthalpy_kcal_per_mol": 1.5}
{"isomer": "CC(C)COCC(F)F", "relative_enthalpy_kcal_per_mol": 0.0}

C4H10N2O2 (±0.18 kcal/mol)

{"isomer": "NN[C@H]1CCO[C@@H]1O", "relative_enthalpy_kcal_per_mol": 1.0}
{"isomer": "NN[C@H]1CCO[C@H]1O", "relative_enthalpy_kcal_per_mol": 0.0}

C7H9NO3 (±0.2 kcal/mol)

{"isomer": "C=C(C)[C@H]1NC(=O)[C@H]1C(=O)O", "relative_enthalpy_kcal_per_mol": 1.0}
{"isomer": "C=C(C)[C@H]1NC(=O)[C@@H]1C(=O)O", "relative_enthalpy_kcal_per_mol": 0.0}

C8H14N2O3S (±0.2 kcal/mol)

{"isomer": "N#C[C@H]1CNCC[C@@H]1S(=O)(=O)CCO", "relative_enthalpy_kcal_per_mol": 0.9}
{"isomer": "N#C[C@H]1CNCC[C@H]1S(=O)(=O)CCO", "relative_enthalpy_kcal_per_mol": 0.0}

C22H32N2 (±0.3 kcal/mol)

{"isomer": "NC[C@]1(CC[C@]23CC[C@H]2CN3)CC[C@H]2Cc3ccccc3C[C@H]2C1", "relative_enthalpy_kcal_per_mol": 4.0}
{"isomer": "NC[C@]1(CC[C@]23CC[C@H]2CN3)CC[C@@H]2Cc3ccccc3C[C@H]2C1", "relative_enthalpy_kcal_per_mol": 2.3}
{"isomer": "NC[C@]1(CC[C@]23CC[C@H]2CN3)CC[C@H]2Cc3ccccc3C[C@@H]2C1", "relative_enthalpy_kcal_per_mol": 0.0}

C7H11BN2O4 (±0.6 kcal/mol)

{"isomer": "C=C[C@H](CO)OB(OC)c1nnco1", "relative_enthalpy_kcal_per_mol": 39.7}
{"isomer": "CC(C)Oc1c(B(O)O)cnnc1O", "relative_enthalpy_kcal_per_mol": 0.0}

C15H20O2 (±0.3 kcal/mol)

{"isomer": "COC(=O)[C@@H]1CC[C@H](Cc2ccccc2)CC1", "relative_enthalpy_kcal_per_mol": 0.5}
{"isomer": "COC(=O)[C@@H]1CC[C@@H](Cc2ccccc2)CC1", "relative_enthalpy_kcal_per_mol": 0.0}

C5H10BrP (±0.3 kcal/mol)

{"isomer": "C/C(=C\\Br)P(C)C", "relative_enthalpy_kcal_per_mol": 2.4}
{"isomer": "C/C(Br)=C\\P(C)C", "relative_enthalpy_kcal_per_mol": 0.9}
{"isomer": "Br[P@H]CC1CCC1", "relative_enthalpy_kcal_per_mol": 0.0}